# Computed bonds broken and formed (isolated molecules, 298.15 K, bond dissociation enthalpies in kcal/mol, ±0.6 kcal/mol)

COC(=O)C1CC1B(O)O + CCl → COC(C)=O + OB(O)C1CC1Cl
Broken: C-C in COC(=O)C1CC1B(O)O 106.7, C-Cl in CCl 83.6
Formed: C-C in COC(C)=O 94.5, C-Cl in OB(O)C1CC1Cl 91.6
ΔH = 190.3 - 186.1 = 4.2 kcal/mol

CC(C)(C)c1cc(=O)c2ccccc2o1 + ClCl → Cl + CC(C)(C)c1cc(=O)c2c(Cl)cccc2o1
Broken: H-C in CC(C)(C)c1cc(=O)c2ccccc2o1 115.3, Cl-Cl in ClCl 57.8
Formed: H-Cl in Cl 103.0, C-Cl in CC(C)(C)c1cc(=O)c2c(Cl)cccc2o1 93.6
ΔH = 173.1 - 196.6 = -23.5 kcal/mol

CCc1cccc(C(=O)NC)c1 + CCl → CNC(=O)c1cccc(C(C)C)c1 + Cl
Broken: C-H in CCc1cccc(C(=O)NC)c1 87.6, C-Cl in CCl 83.6
Formed: C-C in CNC(=O)c1cccc(C(C)C)c1 76.9, H-Cl in Cl 103.0
ΔH = 171.2 - 179.9 = -8.7 kcal/mol

CC(=O)NCOC(=O)CCc1ccccc1 + BrBr → CC(=O)NCOC(=O)CCBr + Brc1ccccc1
Broken: C-C in CC(=O)NCOC(=O)CCc1ccccc1 105.2, Br-Br in BrBr 46.0
Formed: C-Br in CC(=O)NCOC(=O)CCBr 68.1, C-Br in Brc1ccccc1 82.1
ΔH = 151.2 - 150.2 = 1.0 kcal/mol